Conformers of C/N=C(\CF)CC(N)=O, computed (isolated molecules, atoms numbered as in the SMILES, hydrogens last, from a machine-learned potential, ±0.1 kcal/mol):

conformer,shape,ΔE (kcal/mol)
1,N2-C3-C4-F5 165°; N2-C3-C6-C7 116°; C3-C6-C7-N8 170°; C6-C7-N8-H17 -8°,0.00
2,N2-C3-C4-F5 55°; N2-C3-C6-C7 117°; C3-C6-C7-N8 -161°; C6-C7-N8-H17 11°,0.37
3,N2-C3-C4-F5 55°; N2-C3-C6-C7 114°; C3-C6-C7-N8 -155°; C6-C7-N8-H17 178°,0.38
4,N2-C3-C4-F5 45°; N2-C3-C6-C7 -102°; C3-C6-C7-N8 77°; C6-C7-N8-H17 -14°,0.70
5,N2-C3-C4-F5 62°; N2-C3-C6-C7 -110°; C3-C6-C7-N8 73°; C6-C7-N8-H17 -13°,1.89